## Geometry (calculated, gas phase, Å, at the energy minimum)

### O=C1C=CC=C[C@H]1O, C6H6O2

Rotational constants (GHz): 3.279, 2.312, 1.397

14
O=C1C=CC=C[C@H]1O C6H6O2
O -0.0630 2.1507 1.1263
C -0.1099 1.1794 0.3937
C 0.3130 1.1911 -1.0077
C 0.6169 0.0234 -1.6114
C 0.4968 -1.2615 -0.9331
C -0.0466 -1.3422 0.2894
C -0.6520 -0.1350 0.9257
O -0.5932 -0.1835 2.3221
H 0.4925 2.1488 -1.4736
H 1.0137 0.0328 -2.6178
H 0.8731 -2.1436 -1.4300
H -0.1353 -2.2768 0.8249
H -1.7060 -0.1192 0.5843
H -0.5001 0.7357 2.6071

### NCS(=O)(=O)NCCc1ccccc1, C9H14N2O2S

Rotational constants (GHz): 1.413, 0.328, 0.304

28
NCS(=O)(=O)NCCc1ccccc1 C9H14N2O2S
N -0.1071 3.7422 -2.1697
C -0.8857 2.6039 -2.5590
S -1.3160 1.5009 -1.2147
O -1.9109 2.2969 -0.1819
O -2.0065 0.3812 -1.7806
N 0.1510 0.9949 -0.6728
C 0.5163 1.2170 0.7292
C -0.1459 0.2356 1.6982
C 0.1938 -1.1915 1.3667
C -0.6421 -1.9531 0.5487
C -0.2951 -3.2544 0.1960
C 0.8918 -3.8108 0.6577
C 1.7323 -3.0600 1.4739
C 1.3847 -1.7605 1.8223
H -0.5929 4.2791 -1.4637
H 0.7806 3.4487 -1.7843
H -0.3608 1.9977 -3.2941
H -1.8454 2.9087 -2.9747
H 0.3139 0.0442 -0.9827
H 1.6012 1.1265 0.7889
H 0.2423 2.2374 0.9843
H 0.1933 0.4758 2.7075
H -1.2246 0.3880 1.6663
H -1.5664 -1.5245 0.1823
H -0.9548 -3.8313 -0.4366
H 1.1593 -4.8226 0.3881
H 2.6542 -3.4880 1.8422
H 2.0396 -1.1822 2.4625

### C#CCNC(=O)Nc1ccc(C#N)cc1, C11H9N3O

Rotational constants (GHz): 2.207, 0.219, 0.211

24
C#CCNC(=O)Nc1ccc(C#N)cc1 C11H9N3O
C -0.3493 4.6553 2.2068
C -1.1580 3.9617 1.6444
C -2.1393 3.0877 0.9948
N -1.8303 1.6761 1.1492
C -1.0167 1.0896 0.1994
O -0.7425 1.6192 -0.8559
N -0.5966 -0.1730 0.5707
C 0.1882 -1.0576 -0.1739
C 0.8769 -0.6892 -1.3326
C 1.6532 -1.6306 -1.9914
C 1.7574 -2.9368 -1.5143
C 2.5624 -3.8981 -2.2063
N 3.2129 -4.6773 -2.7648
C 1.0686 -3.3021 -0.3562
C 0.2927 -2.3684 0.3040
H 0.3682 5.2742 2.6856
H -3.1291 3.2777 1.4056
H -2.1680 3.2917 -0.0724
H -1.7007 1.3712 2.0994
H -1.0314 -0.5700 1.3849
H 0.7943 0.3154 -1.7084
H 2.1858 -1.3482 -2.8876
H 1.1418 -4.3124 0.0180
H -0.2405 -2.6561 1.2010

### CC#C/C=C\C#N, C6H5N

Rotational constants (GHz): 4.922, 1.511, 1.165

12
CC#C/C=C\C#N C6H5N
C -1.7892 0.2112 -1.8827
C -1.0167 -0.1318 -0.6963
C -0.3649 -0.4041 0.2842
C 0.3974 -0.7202 1.4364
C 1.6074 -0.1967 1.7060
C 2.2446 0.7394 0.8380
N 2.7810 1.5006 0.1485
H -1.2442 0.9234 -2.4982
H -1.9900 -0.6778 -2.4774
H -2.7418 0.6556 -1.6007
H -0.0242 -1.4251 2.1402
H 2.1408 -0.4746 2.6021